**Conformers (computed, gas phase, atoms numbered as in the SMILES, hydrogens last, ±0.4 kJ/mol)**

**O=CCCc1cccc(C(=O)O)c1**

| conformer | shape | relative energy (kJ/mol) |
| --- | --- | --- |
| 1 | O1-C2-C3-C4 10°; C2-C3-C4-C5 76°; C3-C4-C5-C6 -94°; C8-C9-C10-O11 179°; C9-C10-O12-H22 180° | 0.0 |
| 2 | O1-C2-C3-C4 10°; C2-C3-C4-C5 76°; C3-C4-C5-C6 -94°; C8-C9-C10-O11 1°; C9-C10-O12-H22 -180° | 0.8 |
| 3 | O1-C2-C3-C4 -1°; C2-C3-C4-C5 179°; C3-C4-C5-C6 -94°; C8-C9-C10-O11 178°; C9-C10-O12-H22 180° | 1.5 |
| 4 | O1-C2-C3-C4 0°; C2-C3-C4-C5 180°; C3-C4-C5-C6 -91°; C8-C9-C10-O11 -1°; C9-C10-O12-H22 180° | 1.9 |
| 5 | O1-C2-C3-C4 -11°; C2-C3-C4-C5 -76°; C3-C4-C5-C6 -83°; C8-C9-C10-O11 2°; C9-C10-O12-H22 -180° | 2.5 |

**c1cc(/N=N/[C@H]2CC[C@H]3CCC[C@@]32CCc2ncon2)ncn1**

| conformer | shape | relative energy (kJ/mol) |
| --- | --- | --- |
| 1 | C2-C3-N4-N5 -15°; N4-N5-C6-C7 120°; C12-C13-C14-C15 -49°; C13-C14-C15-C16 -166°; C14-C15-C16-N17 -64° | 0.0 |
| 2 | C2-C3-N4-N5 139°; N4-N5-C6-C7 121°; C12-C13-C14-C15 -51°; C13-C14-C15-C16 -176°; C14-C15-C16-N17 -58° | 5.3 |
| 3 | C2-C3-N4-N5 -135°; N4-N5-C6-C7 112°; C12-C13-C14-C15 -35°; C13-C14-C15-C16 -73°; C14-C15-C16-N17 -80° | 7.9 |
| 4 | C2-C3-N4-N5 140°; N4-N5-C6-C7 120°; C12-C13-C14-C15 -53°; C13-C14-C15-C16 91°; C14-C15-C16-N17 -158° | 9.6 |
| 5 | C2-C3-N4-N5 124°; N4-N5-C6-C7 -9°; C12-C13-C14-C15 -50°; C13-C14-C15-C16 -178°; C14-C15-C16-N17 -69° | 10.3 |